Calculated conformers (isolated molecules, atoms numbered as in the SMILES, hydrogens last, from a machine-learned potential, ±0.004 eV)

CO[C@@](N)(C#N)C[SiH3]:

conformer: shape | ΔE (eV)
1: C1-O2-C3-N4 -61°; O2-C3-N4-H12 -56°; O2-C3-C7-Si8 51° | 0.000
2: C1-O2-C3-N4 -61°; O2-C3-N4-H12 65°; O2-C3-C7-Si8 173° | 0.012
3: C1-O2-C3-N4 -60°; O2-C3-N4-H12 -57°; O2-C3-C7-Si8 -45° | 0.012
4: C1-O2-C3-N4 -173°; O2-C3-N4-H12 55°; O2-C3-C7-Si8 48° | 0.018
5: C1-O2-C3-N4 -56°; O2-C3-N4-H12 -158°; O2-C3-C7-Si8 70° | 0.062

NC[C@@H](O)[C@@H](O)CC=O:

1: H10-N1-C2-C3 157°; N1-C2-C3-O4 -53°; C2-C3-O4-H15 36°; C2-C3-C5-O6 56°; C3-C5-O6-H17 -178°; hydrogen bond O4-H···N1 2.16 Å; hydrogen bond O6-H···O9 2.11 Å | 0.000
2: H10-N1-C2-C3 164°; N1-C2-C3-O4 -43°; C2-C3-O4-H15 30°; C2-C3-C5-O6 -45°; C3-C5-O6-H17 -170°; hydrogen bond N1-H···O6 2.21 Å; hydrogen bond O4-H···N1 2.03 Å; hydrogen bond O6-H···O9 2.12 Å | 0.075
3: H10-N1-C2-C3 -163°; N1-C2-C3-O4 49°; C2-C3-O4-H15 -34°; C2-C3-C5-O6 -68°; C3-C5-O6-H17 -44°; hydrogen bond O4-H···N1 2.08 Å; hydrogen bond O6-H···O4 2.11 Å | 0.083
4: H10-N1-C2-C3 -75°; N1-C2-C3-O4 -44°; C2-C3-O4-H15 22°; C2-C3-C5-O6 -64°; C3-C5-O6-H17 -58°; hydrogen bond O4-H···N1 2.04 Å | 0.126